Reaction energies, calculated (gas phase, 298.15 K, ±0.5 kcal/mol)

| reaction | reaction enthalpy (kcal/mol) | Gibbs energy of reaction (kcal/mol) | log10 K |
| --- | --- | --- | --- |
| CC(=N)B(O)O + [H][H] -> CC(N)B(O)O | -19.7 | -10.7 | 7.9 |
| CC(=N)B(O)O + ClCl -> N=C(CCl)B(O)O + Cl | -24.9 | -24.5 | 18.0 |
| CC(=N)B(O)O + C -> CC + N=CB(O)O | 8.6 | 8.1 | -5.9 |